**Computed geometry (gas phase, Å, at the energy minimum)**

17
C4H7O5P
C -0.959 -0.487 -0.717
H -1.202 -3.725 -2.556
H 0.643 -1.230 0.518
C -0.335 -0.766 0.646
H 0.708 0.220 -1.454
O 2.091 0.774 0.372
H 2.107 1.755 2.806
O -0.219 0.492 -1.435
C -1.140 -2.803 -2.033
H -0.981 -1.425 1.219
O 0.305 2.653 0.318
P 0.978 1.439 1.046
H -0.073 2.336 -0.516
O -0.206 0.439 1.396
H -1.946 -0.049 -0.576
O 1.306 2.121 2.422
C -1.079 -1.746 -1.458
SMILES: C#C[C@H](O)COP(=O)(O)O

18
C7H8O3
C -1.824 -0.824 2.417
H -2.583 0.564 1.000
H 2.995 0.761 -1.102
H -0.985 1.939 -0.207
C -1.952 -0.327 0.998
O 1.178 2.406 -1.463
C 0.985 1.359 -0.878
C 2.049 0.268 -0.884
H 0.062 -0.899 0.342
C -0.633 -0.070 0.352
H -2.780 -1.004 2.938
O 1.377 -1.850 -1.794
C 1.741 -0.716 -1.988
H 2.100 -0.262 0.063
C -0.298 1.101 -0.200
O -0.773 -1.027 2.970
H -2.508 -1.094 0.448
H 1.850 -0.323 -3.012
SMILES: O=CC/C=C/C(=O)CC=O

9
C3H3NOS
H -2.024 1.226 -0.602
C -1.183 0.813 -0.063
C 0.707 -0.387 0.325
H 1.859 -1.539 -0.637
O 1.797 -1.177 0.251
C -0.217 -0.054 -0.630
N -1.040 1.133 1.206
S 0.307 0.383 1.801
H -0.207 -0.398 -1.652
SMILES: Oc1ccns1

23
C11H7F2NO2
O 3.771 0.607 1.792
H -2.318 2.280 -1.719
H 1.983 0.624 -0.756
C -2.975 -0.579 0.001
C -4.511 0.843 -1.273
O 0.889 -1.330 1.366
H -3.803 -1.229 0.240
C -0.861 1.123 -0.641
H 3.439 -2.128 1.156
F 4.989 -1.269 0.241
N -5.575 1.074 -1.665
C 3.660 -1.337 0.444
C -3.191 0.555 -0.788
C -2.136 1.407 -1.110
C 3.154 0.025 0.940
F 3.074 -1.640 -0.745
C 0.716 -0.350 0.671
H -0.048 1.787 -0.895
C -0.637 -0.007 0.146
C 1.880 0.559 0.329
H 1.707 1.560 0.724
C -1.701 -0.854 0.465
H -1.506 -1.724 1.076
SMILES: N#Cc1ccc(C(=O)CC(=O)C(F)F)cc1

37
C12H22N2Si
C 1.976 1.882 0.660
C -4.358 -0.455 -1.022
H -2.716 1.766 -2.758
H 1.027 1.721 1.165
C -1.545 -0.807 0.080
H 3.918 -3.039 1.859
H -5.105 0.235 -1.416
H 1.908 2.791 0.062
C 1.775 -2.935 1.769
C 3.524 0.955 -0.912
H -4.221 -1.251 -1.755
H -3.495 1.482 1.442
N 2.267 0.750 -0.218
H 3.437 1.846 -1.531
H 4.239 -0.883 0.705
C 0.671 -2.204 1.337
H 2.761 2.017 1.415
H -1.524 -1.735 -0.511
H 1.622 -3.878 2.274
H -1.927 -1.083 1.068
C 3.059 -2.469 1.538
Si -2.751 0.429 -0.674
C -3.016 1.832 0.527
C -2.018 1.087 -2.264
C 3.237 -1.248 0.884
H -0.325 -2.591 1.497
N -0.225 -0.219 0.226
C 2.149 -0.498 0.462
H -2.064 2.287 0.802
C 0.839 -0.988 0.678
H -3.649 2.609 0.094
H 4.373 1.103 -0.230
H 3.735 0.101 -1.552
H 0.075 0.368 -0.541
H -1.096 1.644 -2.086
H -4.766 -0.902 -0.114
H -1.791 0.279 -2.960
SMILES: CN(C)c1ccccc1NC[Si](C)(C)C